## Tautomers, computed (gas phase, 298.15 K, from a machine-learned potential, ±1.5 kJ/mol)

| tautomer A | tautomer B | ΔH (A to B) (kJ/mol) | ΔG (A to B) (kJ/mol) |
| --- | --- | --- | --- |
| CCC#CC[N+](=O)[O-] | CCC#CC=[N+]([O-])O | 28.9 | 29.4 |